Computed geometry (gas phase, Å, at the energy minimum)

CSc1cc2ccc(CCN)cc2cc1F, C13H14FNS

Rotational constants (GHz): 1.298, 0.214, 0.196

30
C13H14FNS
S -4.310 -1.379 1.483
H 3.739 0.310 -1.090
C -0.248 -1.371 1.380
H 2.186 -0.621 0.489
H -4.191 -3.477 0.301
C 1.635 0.681 -1.105
H -5.442 -3.438 1.557
F -1.801 -2.448 2.740
C -1.545 -1.635 1.703
C -1.038 0.089 -0.410
N 3.421 2.354 0.575
C 1.368 -0.176 -0.064
C -0.747 0.969 -1.481
H -3.745 -3.668 2.020
C 3.431 2.418 -0.883
H 4.444 2.664 -1.203
H 3.696 3.244 0.968
C 0.550 1.256 -1.815
H 0.549 -1.822 1.954
C 3.044 1.061 -1.467
H -3.189 0.191 -0.609
C -4.413 -3.175 1.321
H 3.144 1.102 -2.553
C -2.367 -0.237 -0.050
H 2.482 2.168 0.904
H 0.759 1.926 -2.639
H 2.762 3.184 -1.293
C -2.643 -1.088 0.995
C 0.038 -0.492 0.307
H -1.567 1.408 -2.034

CO/C(C)=C/c1ccco1, C8H10O2

Rotational constants (GHz): 3.299, 0.732, 0.616

20
C8H10O2
C -2.363 2.356 0.167
C 1.010 -0.845 0.110
C -0.259 -0.476 0.362
O 1.537 -2.041 0.477
O -1.899 1.201 0.713
C 2.037 -0.027 -0.598
C -0.680 1.641 -1.102
H 3.010 -0.220 -0.151
H 1.273 -3.839 1.330
H 1.807 1.032 -0.526
H -3.188 2.818 0.675
H 2.093 -0.301 -1.652
C -1.655 2.675 -0.942
C -0.861 0.769 -0.067
H -0.179 -3.203 0.520
H -0.913 -1.124 0.926
H 0.331 -2.536 2.090
H 0.033 1.540 -1.900
C 0.680 -2.950 1.143
H -1.813 3.530 -1.575